Geometry, calculated (isolated molecules, Å, at the energy minimum)

N[C@H]1CCCC[C@@H]1N, C6H14N2:

22
N[C@H]1CCCC[C@@H]1N C6H14N2
H 0.2010 2.2803 0.7010
H 0.9610 -0.1190 1.4207
H 2.7713 -1.2403 0.4936
C -0.5097 -0.9372 0.1340
H 2.1894 1.1744 -0.2996
H -0.0244 -2.6820 1.0403
H 1.9365 -1.7128 -0.8134
C 1.1844 0.8032 -0.5128
H 1.1820 0.4787 -1.5596
H -1.5282 0.4749 1.3567
H 0.3668 2.7466 -0.9831
C 0.1477 1.9048 -0.3250
H -1.3339 1.0704 -1.6382
H -1.9996 2.1462 -0.4230
C 0.9020 -0.4118 0.3681
H -0.5493 -1.2838 -0.9133
H -1.6398 -2.4790 0.8621
C -1.5408 0.1696 0.3070
N 1.8498 -1.5125 0.1769
C -1.2540 1.3675 -0.5883
N -0.7756 -2.0052 1.0887
H -2.5367 -0.2329 0.1073

Rotational constants (GHz): 2.766, 1.939, 1.238

N[C@H]1CCCC[C@@H]1c1ccccc1, C12H17N:

30
N[C@H]1CCCC[C@@H]1c1ccccc1 C12H17N
H -1.3535 -0.1164 -2.5224
C -0.3463 0.4312 -0.0636
C 0.1253 -2.0525 -0.1837
H 0.5695 -1.9979 0.8018
C -0.3947 -0.8982 -0.7759
H -0.5216 -4.3168 -2.6236
C -1.0052 -2.2261 -2.7115
H 0.4898 -4.1561 -0.3690
H 1.8140 0.1172 -1.5611
C 0.3295 2.1884 2.2100
H -0.7172 -0.3655 1.9047
H 2.7549 1.2843 -0.9274
C -1.1399 0.3994 1.2463
H -1.6066 2.4947 1.3334
H 0.3499 3.1656 2.6938
H 0.8059 1.4836 2.8979
C 0.0816 -3.2746 -0.8437
C 1.0939 0.8863 0.1921
H 2.1471 2.5314 1.0854
H 0.6774 2.9757 0.2308
N 1.7933 1.0098 -1.0833
C 1.1118 2.2316 0.9038
C -0.4863 -3.3663 -2.1107
H -1.4464 -2.2854 -3.6966
H -1.6623 1.6912 2.8935
C -0.9556 -1.0038 -2.0478
H -2.1671 0.0973 1.0355
H 1.5612 0.1447 0.8589
H -0.7955 1.1803 -0.7239
C -1.1068 1.7471 1.9562

Rotational constants (GHz): 1.711, 0.483, 0.445